Proton affinities (calculated, gas phase, 298.15 K, from a machine-learned potential, ±0.02 eV)

NCS(N)(=O)=O:

ion formed,atom,proton affinity (eV)
NS(=O)(=O)C[NH3+],N,8.914
NCS(N)(=O)=[OH+],O,8.380

NS(=O)(=O)CB(O)O:

ion formed,atom,proton affinity (eV)
NS(=O)(=[OH+])CB(O)O,O,8.388

NS(=O)(=O)CC(=O)O:

ion formed,atom,proton affinity (eV)
NS(=O)(=O)CC(O)=[OH+],O,8.374
NS(=O)(=[OH+])CC(=O)O,O,8.346

NS(=O)(=O)CC(F)(F)F:

ion formed,atom,proton affinity (eV)
NS(=O)(=[OH+])CC(F)(F)F,O,7.852

NS(=O)(=O)CC(F)F:

ion formed,atom,proton affinity (eV)
NS(=O)(=[OH+])CC(F)F,O,7.963

NS(=O)(=O)CC1CO1:

ion formed,atom,proton affinity (eV)
NS(=O)(=O)CC1C[OH+]1,O,8.591
NS(=O)(=[OH+])CC1CO1,O,8.511

NS(=O)(=O)CCC(=O)O:

ion formed,atom,proton affinity (eV)
NS(=O)(=O)CCC(O)=[OH+],O,8.821

NS(=O)(=O)CCCO:

ion formed,atom,proton affinity (eV)
NS(=O)(=[OH+])CCCO,O,8.914

NS(=O)(=O)CCO:

ion formed,atom,proton affinity (eV)
NS(=O)(=[OH+])CCO,O,8.506

NS(=O)(=O)CO:

ion formed,atom,proton affinity (eV)
NS(=O)(=[OH+])CO,O,8.072

NS(=O)(=O)CS:

ion formed,atom,proton affinity (eV)
NS(=O)(=[OH+])CS,O,8.158
NS(=O)(=O)C[SH2+],S,7.890

NS(=O)(=O)C[SiH3]:

ion formed,atom,proton affinity (eV)
NS(=O)(=[OH+])C[SiH3],O,8.267